A distorted molecule, calculated positions (Å) and forces (meV/Å, ±9). Atoms in the order of the SMILES, hydrogens last

C=C(C)C(O)(O)CCC(=O)O

Energy above the relaxed shape: 358 meV

Positions:
C1 -0.791 -2.342 1.487
C2 -0.862 -1.067 1.367
C3 -1.977 -0.237 1.942
C4 0.151 -0.238 0.530
O5 1.323 -1.018 0.172
O6 0.509 0.871 1.316
C7 -0.422 0.204 -0.837
C8 0.518 0.424 -1.989
C9 1.451 1.566 -1.785
O10 1.571 2.277 -0.796
O11 2.265 1.761 -2.877
H12 0.027 -2.886 0.985
H13 -1.481 -2.915 2.038
H14 -2.509 0.356 1.188
H15 -1.630 0.501 2.615
H16 -2.650 -0.865 2.455
H17 1.715 -1.208 1.021
H18 0.990 1.485 0.737
H19 -1.035 1.093 -0.628
H20 -1.141 -0.582 -1.127
H21 1.140 -0.452 -2.082
H22 -0.019 0.643 -2.880
H23 2.844 2.492 -2.679

Forces:
C1 1799 -2897 -793
C2 -100 4197 -912
C3 322 173 -1016
C4 729 -372 -491
O5 -961 606 398
O6 64 -480 -46
C7 -1757 -331 763
C8 638 288 1250
C9 1499 1200 125
O10 -257 -741 -999
O11 -1203 -738 584
H12 -521 240 391
H13 -775 -469 558
H14 32 -423 -116
H15 666 628 816
H16 -980 -690 506
H17 412 -234 286
H18 -137 -75 55
H19 210 -146 -191
H20 308 278 -63
H21 153 -284 -496
H22 -426 -175 -872
H23 285 443 263